## Conformers of CC(=O)CCCCCCN, computed (gas phase, atoms numbered as in the SMILES, hydrogens last, ±0.004 eV)

conformer: shape | energy above the lowest (eV)
1: C1-C2-C4-C5 166°; C2-C4-C5-C6 -71°; C4-C5-C6-C7 -179°; C5-C6-C7-C8 -180°; C6-C7-C8-C9 -180° | 0.000
2: C1-C2-C4-C5 168°; C2-C4-C5-C6 -71°; C4-C5-C6-C7 179°; C5-C6-C7-C8 178°; C6-C7-C8-C9 67° | 0.018
3: C1-C2-C4-C5 179°; C2-C4-C5-C6 180°; C4-C5-C6-C7 -176°; C5-C6-C7-C8 -65°; C6-C7-C8-C9 179° | 0.025
4: C1-C2-C4-C5 -179°; C2-C4-C5-C6 -179°; C4-C5-C6-C7 -176°; C5-C6-C7-C8 -63°; C6-C7-C8-C9 -176° | 0.026
5: C1-C2-C4-C5 176°; C2-C4-C5-C6 -175°; C4-C5-C6-C7 -60°; C5-C6-C7-C8 -59°; C6-C7-C8-C9 -175° | 0.031